Tautomeric equilibria (calculated, gas phase, 298.15 K, machine-learned potential, ±0.03 eV)

tautomer A,tautomer B,ΔH (A to B) (eV),ΔG (A to B) (eV)
C=C(O)c1cccc(NC(=O)CO)c1,CC(=O)c1cccc(NC(=O)CO)c1,-0.536,-0.570
CC(=O)c1cccc(N=C(O)CO)c1,CC(=O)c1cccc(NC(=O)CO)c1,-0.499,-0.527
CC(=O)c1cccc(NC(O)=CO)c1,CC(=O)c1cccc(NC(=O)CO)c1,-1.005,-1.026
C=C(O)c1cccc(N=C(O)CO)c1,CC(=O)c1cccc(NC(=O)CO)c1,-1.011,-1.056